Bond dissociation enthalpies of CN(CC=O)C(=O)CC#N (computed, isolated molecules, 298.15 K, ±0.5 kcal/mol):

bond	radicals formed	bond dissociation enthalpy (kcal/mol)
C-N	[CH3] + N#CCC(=O)[N]CC=O	90.3
C-N	C[N]C(=O)CC#N + [CH2]C=O	83.0
C-C	[CH2]N(C)C(=O)CC#N + [CH]=O	75.9
C-N	C[N]CC=O + N#CC[C]=O	93.9
C-C	CN([C]=O)CC=O + [CH2]C#N	77.8
C-C	[CH2]C(=O)N(C)CC=O + [C]#N	115.2
C-H	[CH2]N(CC=O)C(=O)CC#N + [H]	94.4
C-H	CN([CH]C=O)C(=O)CC#N + [H]	84.8
C-H	CN(C[C]=O)C(=O)CC#N + [H]	89.9
C-H	CN(CC=O)C(=O)[CH]C#N + [H]	92.4